**Heats of reaction (calculated, isolated molecules, 298.15 K, machine-learned potential, ±4 kJ/mol)**

reaction	heat of reaction (kJ/mol)	ΔG (kJ/mol)
ClC(CCc1ccncc1)C1CCC1 + chlorine, ClCl → ClC1CC(C(Cl)CCc2ccncc2)C1 + hydrogen chloride, Cl	-132.5	-129.6
C1CC(Nc2nnn[nH]2)C2NCOC2C1 + chlorine, ClCl → ClC1NC2C(Nc3nnn[nH]3)CCCC2O1 + hydrogen chloride, Cl	-129.3	-126.1